Reaction thermochemistry, calculated (gas phase, 298.15 K, machine-learned potential, ±0.04 eV)

reaction: ΔH (eV) | ΔG (eV)
- CC(C)(C)c1nc2ccc(C(F)(F)F)cc2[nH]1 + O[N+](=O)[O-] -> CC(C)(C)c1nc2c([N+](=O)[O-])cc(C(F)(F)F)cc2[nH]1 + O: -1.073 | -1.009
- CC(C)(C)c1nc2ccc(C(F)(F)F)cc2[nH]1 + C -> Cc1ccc2nc(C(C)(C)C)[nH]c2c1 + FC(F)F: 0.296 | 0.177
- CC(C)(C)c1nc2ccc(C(F)(F)F)cc2[nH]1 + ClCl -> CC(C)(C)c1nc2ccc(C(F)(F)F)c(Cl)c2[nH]1 + Cl: -1.158 | -1.130
- CC(C)(C)c1nc2ccc(C(F)(F)F)cc2[nH]1 + ClCl -> CC(C)(CCl)c1nc2ccc(C(F)(F)F)cc2[nH]1 + Cl: -1.255 | -1.217
- CC(C)(C)c1nc2ccc(C=O)cc2[nH]1 + O[N+](=O)[O-] -> CC(C)(C)c1nc2cc([N+](=O)[O-])c(C=O)cc2[nH]1 + O: -1.101 | -1.030
- CC(C)(C)c1nc2ccc(C=O)cc2[nH]1 + OO -> CC(C)(C)c1nc2ccc(C(=O)O)cc2[nH]1 + O: -3.763 | -3.701
- CC(C)(C)c1nc2ccc(C=O)cc2[nH]1 + CO -> COC(O)c1ccc2nc(C(C)(C)C)[nH]c2c1: -0.301 | 0.249
- CC(C)(C)c1nc2ccc(C=O)cc2[nH]1 + ClCl -> CC(C)(C)c1nc2c(Cl)cc(C=O)cc2[nH]1 + Cl: -1.212 | -1.189
- CC(C)(C)c1nc2ccc(Cl)cc2[nH]1 + C -> CC(C)C + Cc1nc2ccc(Cl)cc2[nH]1: 0.186 | 0.083
- CC(C)(C)c1nc2ccc(Cl)cc2[nH]1 + ClCl -> CC(C)(C)c1nc2ccc(Cl)c(Cl)c2[nH]1 + Cl: -1.225 | -1.196
- CC(C)(C)c1nc2ccc(Cl)cc2[nH]1 + O[N+](=O)[O-] -> CC(C)(C)c1nc2cc([N+](=O)[O-])c(Cl)cc2[nH]1 + O: -1.032 | -0.966
- CC(C)(C)c1nc2ccc(Cl)cc2[nH]1 + ClCl -> CC(C)(C)c1nc2c(Cl)cc(Cl)cc2[nH]1 + Cl: -1.210 | -1.186
- CC(C)(C)c1nc2ccc(F)cc2[nH]1 + O[N+](=O)[O-] -> CC(C)(C)c1nc2ccc(F)c([N+](=O)[O-])c2[nH]1 + O: -1.171 | -1.096
- CC(C)(C)c1nc2ccc(F)cc2[nH]1 + C -> CC(C)C + Cc1nc2ccc(F)cc2[nH]1: 0.185 | 0.082
- CC(C)(C)c1nc2ccc(F)cc2[nH]1 + O[N+](=O)[O-] -> CC(C)(C)c1nc2c([N+](=O)[O-])cc(F)cc2[nH]1 + O: -1.089 | -1.027
- CC(C)(C)c1nc2ccc(F)cc2[nH]1 + ClCl -> CC(C)(C)c1nc2cc(Cl)c(F)cc2[nH]1 + Cl: -1.144 | -1.114